# Computed geometry (gas phase, Å, at the energy minimum)

## CC(=O)c1cnccc1S(=O)(=O)[C@@]1(N)CCC[C@H](OC(F)(F)F)C1, C14H17F3N2O4S

41
C14H17F3N2O4S
C 1.05 -0.91 2.29
O 1.68 3.48 0.26
H 0.70 -1.05 -1.17
H 0.35 -2.48 3.56
C 0.25 -3.17 1.52
H 0.91 -0.10 3.01
H -1.25 4.14 1.13
F -0.97 -2.69 -2.44
C -0.38 4.62 0.69
H -0.92 -1.74 2.62
C -0.64 1.41 -0.79
O -1.77 -0.22 0.87
H 0.07 4.23 -2.50
H -0.73 5.31 -0.07
H -1.64 -0.27 -1.70
H -1.06 -2.30 0.07
H 1.94 -1.84 -0.21
H 1.27 -3.58 1.53
C -1.22 0.72 -1.85
H -0.43 -3.99 1.72
C -0.29 3.23 -2.29
N -0.82 2.57 -3.32
H 0.18 5.15 1.45
O 0.24 -3.65 -0.83
F -0.32 -4.74 -2.60
C 0.11 -2.08 2.58
C 0.92 -1.45 -0.18
C 0.94 -0.34 0.87
C -0.71 -3.82 -1.74
H 2.09 -1.24 2.37
H 2.07 1.32 1.26
S -0.63 0.64 0.82
N 2.05 0.53 0.62
O -0.49 1.71 1.78
H 2.04 0.92 -0.32
C 0.49 3.58 0.05
C -0.16 2.71 -1.00
F -1.88 -4.20 -1.22
C -0.02 -2.60 0.15
H -1.72 0.83 -3.93
C -1.28 1.34 -3.09

Rotational constants (GHz): 0.374, 0.166, 0.132

## CC(C)(C)C[C@@H](O)C[N+](=O)[O-], C7H15NO3

26
C7H15NO3
O -0.05 0.57 -1.84
C -0.03 -2.06 0.31
C -0.07 0.46 0.55
H 0.54 0.66 -2.60
H -2.73 -1.72 0.01
C -0.88 -0.85 0.69
H 1.53 -0.18 -0.73
H 0.82 2.77 -0.77
C -2.15 -0.81 -0.16
H -1.92 -0.73 -1.21
C 0.78 0.62 -0.70
C -1.28 -0.97 2.16
H -1.85 -0.09 2.49
C 1.51 1.95 -0.61
H 0.90 -2.08 0.87
H -2.77 0.04 0.12
H -0.58 -2.98 0.52
O 2.45 1.45 -2.70
H -0.76 1.31 0.62
N 2.56 2.10 -1.67
H -0.41 -1.07 2.81
H 0.21 -2.05 -0.76
H 2.03 2.09 0.33
H -1.91 -1.85 2.31
H 0.61 0.53 1.41
O 3.47 2.88 -1.44

Rotational constants (GHz): 2.500, 0.498, 0.470

## CS[C@@H](O)CC(=O)C[SiH3], C5H12O2SSi

21
C5H12O2SSi
C -0.07 0.97 -0.06
O -0.16 0.60 2.34
H 1.10 1.72 -3.01
C 1.24 -0.65 -1.60
H -3.31 -0.52 2.46
C -2.54 -1.27 2.35
H 2.06 -0.16 -4.17
C 1.09 0.00 -0.26
H 0.36 1.96 0.13
H -0.70 1.02 -0.95
H 3.31 0.96 -2.44
H 1.90 -1.51 -1.50
H -1.72 1.28 1.29
H 0.71 0.22 2.14
H -1.84 -1.22 3.19
H 0.26 -0.97 -1.97
S -1.64 -1.06 0.81
C -0.90 0.57 1.16
H -3.00 -2.26 2.32
O 1.88 -0.20 0.64
Si 1.97 0.53 -2.87

Rotational constants (GHz): 2.411, 0.555, 0.511

## CC(=O)Nc1ccc(S)nn1, C6H7N3OS

18
C6H7N3OS
N -0.73 -2.54 -0.15
C 0.53 -2.85 0.14
H 2.53 -2.16 0.59
H -0.45 4.16 -0.72
O 1.07 2.30 0.21
C -0.11 2.18 -0.06
C 1.51 -1.88 0.35
C -0.19 -0.30 -0.05
H -0.29 -4.96 -0.02
H -1.33 3.73 0.74
N -1.09 -1.26 -0.25
S 0.95 -4.55 0.25
H -1.72 0.95 -0.42
C -1.02 3.37 -0.24
H 1.84 0.26 0.40
N -0.74 0.97 -0.20
H -1.91 3.14 -0.82
C 1.15 -0.56 0.26

Rotational constants (GHz): 3.752, 0.426, 0.383

## CCOc1cccnc1N(C)CCCc1ccccc1, C17H22N2O

42
C17H22N2O
C -2.10 0.09 -0.68
C -0.15 -4.06 -1.43
C -1.18 -3.13 -1.44
H -2.96 2.75 -0.24
C 0.10 2.47 0.99
H 1.58 5.21 1.93
H 2.42 -0.76 1.44
H 1.40 -2.95 2.07
H -2.06 -0.23 -2.81
H -3.07 0.58 -0.61
H -1.09 1.70 -1.69
H -0.03 0.67 -0.73
C -2.10 -0.84 -1.90
H 0.66 -2.31 0.60
C 2.39 3.25 2.28
C -1.00 1.14 -0.74
N -1.09 2.10 0.36
C 2.14 1.88 2.13
H -1.96 -0.50 0.23
H 0.47 -0.50 -2.78
C -0.98 -1.83 -1.92
H -2.20 3.75 1.01
C 1.44 -0.81 1.92
H 3.28 3.60 2.78
N 0.33 3.76 1.16
C 0.98 1.48 1.50
H -3.05 -1.38 -1.93
C 1.45 4.14 1.81
H 1.92 -4.43 -1.89
C 1.11 -3.71 -1.90
H 2.83 1.16 2.53
O 0.58 0.18 1.37
C 0.29 -1.50 -2.39
C -2.02 3.18 0.10
H 1.56 -0.63 2.99
H -1.64 3.87 -0.67
H 2.31 -2.14 -2.75
H -0.20 -2.19 2.14
C 0.78 -2.15 1.66
C 1.33 -2.42 -2.37
H -0.33 -5.06 -1.06
H -2.16 -3.41 -1.08

Rotational constants (GHz): 0.580, 0.220, 0.181

## N#C[C@@](N)(S)C[C@H]1CO1, C5H8N2OS

17
C5H8N2OS
H 0.70 -0.17 -1.56
H 0.86 1.19 -0.44
H -2.42 0.94 0.95
C 2.29 -0.39 1.15
C -1.57 1.11 -1.58
N -1.43 0.95 0.78
H -1.63 -1.59 -1.86
S -1.91 -1.36 -0.57
C 1.05 -0.74 0.46
H 2.77 0.56 0.92
C 0.45 0.18 -0.56
N -1.93 1.72 -2.49
H -0.93 0.54 1.56
H 0.81 -1.79 0.35
C -1.08 0.30 -0.45
O 1.03 -0.28 1.82
H 2.94 -1.17 1.52

Rotational constants (GHz): 2.282, 0.921, 0.811